# Enthalpies of homolysis, computed (isolated molecules, 298.15 K, some bonds left out, from a machine-learned potential, ±0.6 kcal/mol)

## O=[N+]([O-])C1CCC2CCNCC21OCCl

{"bond": "C-O", "radicals_formed": "O=[N+]([O-])C1CCC2CCNC[C]21 + [O]CCl", "enthalpy_of_homolysis_kcal_per_mol": 82.6}
{"bond": "C-O", "radicals_formed": "[O]C12CNCCC1CCC2[N+](=O)[O-] + [CH2]Cl", "enthalpy_of_homolysis_kcal_per_mol": 82.7}
{"bond": "C-Cl", "radicals_formed": "[CH2]OC12CNCCC1CCC2[N+](=O)[O-] + [Cl]", "enthalpy_of_homolysis_kcal_per_mol": 82.2}
{"bond": "C-H", "radicals_formed": "O=[N+]([O-])[C]1CCC2CCNCC12OCCl + [H]", "enthalpy_of_homolysis_kcal_per_mol": 93.3}
{"bond": "C-H", "radicals_formed": "O=[N+]([O-])C1[CH]CC2CCNCC21OCCl + [H]", "enthalpy_of_homolysis_kcal_per_mol": 98.7}
{"bond": "C-H", "radicals_formed": "O=[N+]([O-])C1C[CH]C2CCNCC21OCCl + [H]", "enthalpy_of_homolysis_kcal_per_mol": 98.4}
{"bond": "C-H", "radicals_formed": "O=[N+]([O-])C1CC[C]2CCNCC21OCCl + [H]", "enthalpy_of_homolysis_kcal_per_mol": 96.0}
{"bond": "C-H", "radicals_formed": "O=[N+]([O-])C1CCC2[CH]CNCC21OCCl + [H]", "enthalpy_of_homolysis_kcal_per_mol": 99.3}
{"bond": "C-H", "radicals_formed": "O=[N+]([O-])C1CCC2C[CH]NCC21OCCl + [H]", "enthalpy_of_homolysis_kcal_per_mol": 95.3}
{"bond": "N-H", "radicals_formed": "O=[N+]([O-])C1CCC2CC[N]CC21OCCl + [H]", "enthalpy_of_homolysis_kcal_per_mol": 97.1}
{"bond": "C-H", "radicals_formed": "O=[N+]([O-])C1CCC2CCN[CH]C21OCCl + [H]", "enthalpy_of_homolysis_kcal_per_mol": 90.6}
{"bond": "C-H", "radicals_formed": "O=[N+]([O-])C1CCC2CCNCC21O[CH]Cl + [H]", "enthalpy_of_homolysis_kcal_per_mol": 97.3}

## O=[N+]([O-])C1CCCCC2CCCCC2C1

{"bond": "C-H", "radicals_formed": "O=[N+]([O-])[C]1CCCCC2CCCCC2C1 + [H]", "enthalpy_of_homolysis_kcal_per_mol": 87.0}
{"bond": "C-H", "radicals_formed": "O=[N+]([O-])C1[CH]CCCC2CCCCC2C1 + [H]", "enthalpy_of_homolysis_kcal_per_mol": 94.8}
{"bond": "C-H", "radicals_formed": "O=[N+]([O-])C1C[CH]CCC2CCCCC2C1 + [H]", "enthalpy_of_homolysis_kcal_per_mol": 97.3}
{"bond": "C-H", "radicals_formed": "O=[N+]([O-])C1CC[CH]CC2CCCCC2C1 + [H]", "enthalpy_of_homolysis_kcal_per_mol": 94.3}
{"bond": "C-H", "radicals_formed": "O=[N+]([O-])C1CCC[CH]C2CCCCC2C1 + [H]", "enthalpy_of_homolysis_kcal_per_mol": 95.7}
{"bond": "C-H", "radicals_formed": "O=[N+]([O-])C1CCCC[C]2CCCCC2C1 + [H]", "enthalpy_of_homolysis_kcal_per_mol": 97.3}
{"bond": "C-H", "radicals_formed": "O=[N+]([O-])C1CCCCC2[CH]CCCC2C1 + [H]", "enthalpy_of_homolysis_kcal_per_mol": 98.9}
{"bond": "C-H", "radicals_formed": "O=[N+]([O-])C1CCCCC2C[CH]CCC2C1 + [H]", "enthalpy_of_homolysis_kcal_per_mol": 100.7}
{"bond": "C-H", "radicals_formed": "O=[N+]([O-])C1CCCCC2CC[CH]CC2C1 + [H]", "enthalpy_of_homolysis_kcal_per_mol": 99.9}
{"bond": "C-H", "radicals_formed": "O=[N+]([O-])C1CCCCC2CCC[CH]C2C1 + [H]", "enthalpy_of_homolysis_kcal_per_mol": 99.0}
{"bond": "C-H", "radicals_formed": "O=[N+]([O-])C1CCCCC2CCCC[C]2C1 + [H]", "enthalpy_of_homolysis_kcal_per_mol": 94.0}
{"bond": "C-H", "radicals_formed": "O=[N+]([O-])C1[CH]C2CCCCC2CCCC1 + [H]", "enthalpy_of_homolysis_kcal_per_mol": 95.8}

## O=[N+]([O-])C1CCCCCO1

{"bond": "C-H", "radicals_formed": "O=[N+]([O-])[C]1CCCCCO1 + [H]", "enthalpy_of_homolysis_kcal_per_mol": 90.8}
{"bond": "C-H", "radicals_formed": "O=[N+]([O-])C1[CH]CCCCO1 + [H]", "enthalpy_of_homolysis_kcal_per_mol": 98.3}
{"bond": "C-H", "radicals_formed": "O=[N+]([O-])C1C[CH]CCCO1 + [H]", "enthalpy_of_homolysis_kcal_per_mol": 98.7}
{"bond": "C-H", "radicals_formed": "O=[N+]([O-])C1CC[CH]CCO1 + [H]", "enthalpy_of_homolysis_kcal_per_mol": 98.8}
{"bond": "C-H", "radicals_formed": "O=[N+]([O-])C1CCC[CH]CO1 + [H]", "enthalpy_of_homolysis_kcal_per_mol": 99.8}
{"bond": "C-H", "radicals_formed": "O=[N+]([O-])C1CCCC[CH]O1 + [H]", "enthalpy_of_homolysis_kcal_per_mol": 99.1}
{"bond": "C-N", "radicals_formed": "O=[N+][O-] + [CH]1CCCCCO1", "enthalpy_of_homolysis_kcal_per_mol": 60.1}